**Dissociation curves (computed, isolated molecules, molecules kept rigid in the shapes that they have in contact, zero with the same shapes far apart, ±0.4 kJ/mol)**

CCCO[SiH3] and CC=O (acetaldehyde), Si···C

{"distance_angstrom": 3.34, "energy_kj_per_mol": -11.1}
{"distance_angstrom": 3.54, "energy_kj_per_mol": -17.1}
{"distance_angstrom": 3.74, "energy_kj_per_mol": -18.5}
{"distance_angstrom": 3.94, "energy_kj_per_mol": -17.7}
{"distance_angstrom": 4.14, "energy_kj_per_mol": -15.8}
{"distance_angstrom": 4.44, "energy_kj_per_mol": -12.7}
{"distance_angstrom": 4.74, "energy_kj_per_mol": -9.9}
{"distance_angstrom": 5.24, "energy_kj_per_mol": -6.4}
{"distance_angstrom": 5.74, "energy_kj_per_mol": -4.2}
{"distance_angstrom": 6.74, "energy_kj_per_mol": -1.9}
{"distance_angstrom": 7.74, "energy_kj_per_mol": -1.0}
{"distance_angstrom": 9.74, "energy_kj_per_mol": -0.4}

OCC[C@@H]1CS1 and c1ccccc1 (benzene), H···C

{"distance_angstrom": 2.12, "energy_kj_per_mol": -10.3}
{"distance_angstrom": 2.32, "energy_kj_per_mol": -18.0}
{"distance_angstrom": 2.52, "energy_kj_per_mol": -19.8}
{"distance_angstrom": 2.72, "energy_kj_per_mol": -18.8}
{"distance_angstrom": 2.92, "energy_kj_per_mol": -16.7}
{"distance_angstrom": 3.22, "energy_kj_per_mol": -13.2}
{"distance_angstrom": 3.52, "energy_kj_per_mol": -10.2}
{"distance_angstrom": 4.02, "energy_kj_per_mol": -6.5}
{"distance_angstrom": 4.52, "energy_kj_per_mol": -4.2}
{"distance_angstrom": 5.52, "energy_kj_per_mol": -1.9}
{"distance_angstrom": 6.52, "energy_kj_per_mol": -0.9}
{"distance_angstrom": 8.52, "energy_kj_per_mol": -0.3}

CC(=O)C(O)O and CC (ethane), H···C

{"distance_angstrom": 2.12, "energy_kj_per_mol": -3.9}
{"distance_angstrom": 2.32, "energy_kj_per_mol": -9.2}
{"distance_angstrom": 2.52, "energy_kj_per_mol": -10.4}
{"distance_angstrom": 2.72, "energy_kj_per_mol": -9.7}
{"distance_angstrom": 2.92, "energy_kj_per_mol": -8.4}
{"distance_angstrom": 3.22, "energy_kj_per_mol": -6.2}
{"distance_angstrom": 3.52, "energy_kj_per_mol": -4.4}
{"distance_angstrom": 4.02, "energy_kj_per_mol": -2.4}
{"distance_angstrom": 4.52, "energy_kj_per_mol": -1.4}
{"distance_angstrom": 5.52, "energy_kj_per_mol": -0.5}
{"distance_angstrom": 6.52, "energy_kj_per_mol": -0.3}
{"distance_angstrom": 8.52, "energy_kj_per_mol": -0.1}

O=CC=S and c1ccccc1 (benzene), S···C

{"distance_angstrom": 2.95, "energy_kj_per_mol": -10.1}
{"distance_angstrom": 3.15, "energy_kj_per_mol": -19.3}
{"distance_angstrom": 3.35, "energy_kj_per_mol": -21.5}
{"distance_angstrom": 3.55, "energy_kj_per_mol": -20.3}
{"distance_angstrom": 3.75, "energy_kj_per_mol": -17.8}
{"distance_angstrom": 4.05, "energy_kj_per_mol": -13.7}
{"distance_angstrom": 4.35, "energy_kj_per_mol": -10.1}
{"distance_angstrom": 4.85, "energy_kj_per_mol": -6.0}
{"distance_angstrom": 5.35, "energy_kj_per_mol": -3.6}
{"distance_angstrom": 6.35, "energy_kj_per_mol": -1.5}
{"distance_angstrom": 7.35, "energy_kj_per_mol": -0.6}
{"distance_angstrom": 9.35, "energy_kj_per_mol": -0.2}